# Computed conformers (isolated molecules, atoms numbered as in the SMILES, hydrogens last, ±0.4 kJ/mol)

## CC(=O)N[C@H](S)Cc1ccc2scnc2n1

conformer: shape, energy above the lowest (kJ/mol)
- 1: C1-C2-N4-C5 -176°; C2-N4-C5-S6 -73°; N4-C5-S6-H22 64°; N4-C5-C7-C8 -56°; C5-C7-C8-C9 -99°; hydrogen bond N4-H···N16 2.22 Å, 0.00
- 2: C1-C2-N4-C5 177°; C2-N4-C5-S6 -169°; N4-C5-S6-H22 -88°; N4-C5-C7-C8 45°; C5-C7-C8-C9 -103°, 5.74
- 3: C1-C2-N4-C5 177°; C2-N4-C5-S6 66°; N4-C5-S6-H22 -63°; N4-C5-C7-C8 -55°; C5-C7-C8-C9 151°, 7.20
- 4: C1-C2-N4-C5 -169°; C2-N4-C5-S6 -147°; N4-C5-S6-H22 62°; N4-C5-C7-C8 -55°; C5-C7-C8-C9 -90°, 7.34

## c1ccc(CCC[C@@]23CCOC[C@H]2COCC3)cc1

- 1: C3-C4-C5-C6 72°; C4-C5-C6-C7 67°; C5-C6-C7-C8 -162°; C6-C7-C8-C9 76°, 0.00
- 2: C3-C4-C5-C6 -82°; C4-C5-C6-C7 -180°; C5-C6-C7-C8 171°; C6-C7-C8-C9 50°, 0.77
- 3: C3-C4-C5-C6 -101°; C4-C5-C6-C7 66°; C5-C6-C7-C8 100°; C6-C7-C8-C9 77°, 7.42
- 4: C3-C4-C5-C6 -140°; C4-C5-C6-C7 54°; C5-C6-C7-C8 65°; C6-C7-C8-C9 44°, 11.40
- 5: C3-C4-C5-C6 86°; C4-C5-C6-C7 179°; C5-C6-C7-C8 171°; C6-C7-C8-C9 -54°, 13.26

## c1ccc(CCC[C@@]23CCOC[C@@H]2COCC3)cc1

- 1: C3-C4-C5-C6 -90°; C4-C5-C6-C7 180°; C5-C6-C7-C8 178°; C6-C7-C8-C9 62°; C7 on C8 axial; C17 on C8 equatorial; C14 on C13 axial; C7 on C8 equatorial; C9 on C8 axial; C12 on C13 equatorial, 0.00
- 2: C3-C4-C5-C6 -83°; C4-C5-C6-C7 -175°; C5-C6-C7-C8 -168°; C6-C7-C8-C9 -165°; C7 on C8 axial; C17 on C8 equatorial; C14 on C13 axial; C7 on C8 equatorial; C9 on C8 axial; C12 on C13 equatorial, 1.67
- 3: C3-C4-C5-C6 -41°; C4-C5-C6-C7 -50°; C5-C6-C7-C8 -67°; C6-C7-C8-C9 78°; C7 on C8 axial; C17 on C8 equatorial; C14 on C13 axial; C7 on C8 equatorial; C9 on C8 axial; C12 on C13 equatorial, 7.32
- 4: C3-C4-C5-C6 -111°; C4-C5-C6-C7 61°; C5-C6-C7-C8 97°; C6-C7-C8-C9 66°; C7 on C8 axial; C17 on C8 equatorial; C14 on C13 axial; C7 on C8 equatorial; C9 on C8 axial; C12 on C13 equatorial, 9.21
- 5: C3-C4-C5-C6 -84°; C4-C5-C6-C7 -167°; C5-C6-C7-C8 -66°; C6-C7-C8-C9 81°; C7 on C8 axial; C17 on C8 equatorial; C14 on C13 axial; C7 on C8 equatorial; C9 on C8 axial; C12 on C13 equatorial, 11.23

## COC(=O)CSC(=O)C[S@](C)=O

- 1: C1-O2-C3-O4 -1°; O2-C3-C5-S6 -161°; C3-C5-S6-C7 64°; C5-S6-C7-O8 3°; S6-C7-C9-S10 115°, 0.00
- 2: C1-O2-C3-O4 -1°; O2-C3-C5-S6 -166°; C3-C5-S6-C7 67°; C5-S6-C7-O8 -1°; S6-C7-C9-S10 71°, 3.01
- 3: C1-O2-C3-O4 -3°; O2-C3-C5-S6 -22°; C3-C5-S6-C7 -61°; C5-S6-C7-O8 -2°; S6-C7-C9-S10 -96°, 9.27
- 4: C1-O2-C3-O4 0°; O2-C3-C5-S6 179°; C3-C5-S6-C7 -176°; C5-S6-C7-O8 -1°; S6-C7-C9-S10 -104°, 12.06
- 5: C1-O2-C3-O4 1°; O2-C3-C5-S6 86°; C3-C5-S6-C7 177°; C5-S6-C7-O8 0°; S6-C7-C9-S10 -107°, 15.27